Bonds broken and formed, calculated (gas phase, 298.15 K, bond dissociation enthalpies in kJ/mol, from a machine-learned potential, ±2 kJ/mol)

COC(=O)c1ccc(OC)[nH]1 + C → CC + COc1ccc(C(=O)O)[nH]1: ΔH -32 kJ/mol
  broken: C-O in COC(=O)c1ccc(OC)[nH]1 363, C-H in C 438
  formed: C-C in CC 377, O-H in COc1ccc(C(=O)O)[nH]1 456

CCC(C)(C)[N+](=O)[O-] + C → CCCC(C)(C)[N+](=O)[O-] + [H][H]: ΔH 53 kJ/mol
  broken: C-H in CCC(C)(C)[N+](=O)[O-] 425, C-H in C 438
  formed: C-C in CCCC(C)(C)[N+](=O)[O-] 375, H-H in [H][H] 435